Reaction enthalpies from bond strengths, calculated (gas phase, 298.15 K, bond dissociation enthalpies in kJ/mol, ±2 kJ/mol)

CCC(=O)NCC(C)C + hydrogen ([H][H]) -> methane (C) + CCCNC(=O)CC: ΔH -44.5 kJ/mol
  broken: C-C in CCC(=O)NCC(C)C 374.7, H-H in hydrogen ([H][H]) 435.4
  formed: C-H in methane (C) 438.0, C-H in CCCNC(=O)CC 416.6

CCc1[nH]ncc1C=O + hydrogen sulfide (S) -> methanethiol (CS) + Cc1[nH]ncc1C=O: ΔH 19.8 kJ/mol
  broken: C-C in CCc1[nH]ncc1C=O 326.5, S-H in hydrogen sulfide (S) 380.5
  formed: C-S in methanethiol (CS) 311.1, C-H in Cc1[nH]ncc1C=O 376.1

CC(C)(C)c1ncccc1Cl + hydrogen ([H][H]) -> methane (C) + CC(C)c1ncccc1Cl: ΔH -60.6 kJ/mol
  broken: C-C in CC(C)(C)c1ncccc1Cl 320.6, H-H in hydrogen ([H][H]) 435.4
  formed: C-H in methane (C) 438.0, C-H in CC(C)c1ncccc1Cl 378.6